Vibrations (calculated, isolated molecules, harmonic)

C#C[C@H]1O[C@H]1C(C)C, C7H10O:

Vibrational wavenumbers, cm⁻¹: 59, 108, 171, 222, 232, 243, 296, 330, 417, 475, 552, 614, 644, 672, 792, 839, 894, 935, 965, 978, 997, 1078, 1137, 1171, 1192, 1224, 1280, 1319, 1354, 1393, 1404, 1422, 1477, 1496, 1500, 1512, 1523, 2180, 3030, 3031, 3062, 3102, 3102, 3110, 3119, 3123, 3153, 3464
Zero-point energy: 94.9 kcal/mol
Entropy at 298.15 K (vibrations below 60 cm^-1 counted as 60): 383.4 J/(mol K)
Rotational constants (GHz): 3.120, 1.495, 1.216

C#C[C@H]1O[C@H]1CC#N, C6H5NO:

Vibrational wavenumbers, cm⁻¹: 43, 135, 147, 208, 327, 363, 376, 501, 545, 594, 656, 682, 813, 834, 937, 957, 1016, 1048, 1121, 1164, 1242, 1282, 1324, 1391, 1472, 1477, 2184, 2302, 3074, 3126, 3146, 3168, 3461
Zero-point energy: 58.8 kcal/mol
Entropy at 298.15 K (vibrations below 60 cm^-1 counted as 60): 365.2 J/(mol K)
Rotational constants (GHz): 3.140, 1.540, 1.157

C#C[C@H]1O[C@@H]1CC=C, C7H8O:

Vibrational wavenumbers, cm⁻¹: 68, 78, 134, 177, 219, 322, 402, 452, 515, 556, 642, 675, 715, 787, 852, 911, 943, 948, 1008, 1032, 1045, 1114, 1123, 1173, 1260, 1284, 1318, 1335, 1370, 1459, 1481, 1484, 1695, 2182, 3030, 3079, 3135, 3143, 3156, 3171, 3237, 3465
Zero-point energy: 80.3 kcal/mol
Entropy at 298.15 K (vibrations below 60 cm^-1 counted as 60): 378.1 J/(mol K)
Rotational constants (GHz): 4.961, 1.081, 1.004

C#C[C@H]1O[C@H]1Cl, C4H3ClO:

Vibrational wavenumbers, cm⁻¹: 117, 192, 300, 380, 536, 571, 657, 681, 721, 826, 906, 1016, 1106, 1141, 1277, 1330, 1424, 2189, 3161, 3183, 3464
Zero-point energy: 36.0 kcal/mol
Entropy at 298.15 K (vibrations below 60 cm^-1 counted as 60): 324.1 J/(mol K)
Rotational constants (GHz): 4.713, 2.395, 1.733

C#C[C@H]1O[C@@H]1Cl, C4H3ClO:

Vibrational wavenumbers, cm⁻¹: 132, 158, 295, 374, 452, 552, 656, 683, 801, 827, 945, 1000, 1102, 1138, 1274, 1308, 1430, 2186, 3175, 3191, 3463
Zero-point energy: 35.9 kcal/mol
Entropy at 298.15 K (vibrations below 60 cm^-1 counted as 60): 325.2 J/(mol K)
Rotational constants (GHz): 10.970, 1.441, 1.351

C#C[C@H]1O[C@@H]1OC(C)=O, C6H6O3:

Vibrational wavenumbers, cm⁻¹: 47, 67, 92, 107, 167, 224, 328, 388, 445, 528, 568, 606, 653, 681, 683, 819, 888, 973, 997, 1028, 1073, 1086, 1143, 1146, 1254, 1285, 1355, 1410, 1479, 1484, 1488, 1828, 2187, 3068, 3144, 3169, 3185, 3203, 3463
Zero-point energy: 68.2 kcal/mol
Entropy at 298.15 K (vibrations below 60 cm^-1 counted as 60): 402.2 J/(mol K)
Rotational constants (GHz): 5.638, 0.761, 0.736